## Calculated tautomers (gas phase, 298.15 K, ±1.5 kJ/mol)

tautomer A: tautomer B | ΔH (A to B) (kJ/mol) | ΔG (A to B) (kJ/mol) | B at equilibrium (%)
- C=C(S)OCC#N: CC(=S)OCC#N | -63 | -64 | >99
- C=C(S)OCC(=O)O: CC(=S)OCC(=O)O | -67 | -67 | >99
- C=C(S)OC=C(O)O: CC(=S)OCC(=O)O | -162 | -159 | >99
- CC(=S)OC=C(O)O: CC(=S)OCC(=O)O | -109 | -106 | >99
- C=C(S)OCC(C)(C)C: CC(=S)OCC(C)(C)C | -62 | -63 | >99
- C=C(S)OCC(C)C: CC(=S)OCC(C)C | -62 | -63 | >99
- C=C(S)OC=C(N)O: CC(=S)OCC(N)=O | -162 | -163 | >99
- C=C(S)OCC(=N)O: CC(=S)OCC(N)=O | -109 | -111 | >99
- CC(=S)OCC(=N)O: CC(=S)OCC(N)=O | -49 | -51 | >99
- C=C(S)OCC(N)=O: CC(=S)OCC(N)=O | -58 | -60 | >99
- C=C(S)OCC1CCC1: CC(=S)OCC1CCC1 | -62 | -63 | >99
- C=C(S)OCC1CO1: CC(=S)OCC1CO1 | -63 | -64 | >99
- C=C(S)OCCC#N: CC(=S)OCCC#N | -61 | -61 | >99
- C=C(S)OCCC(=O)O: CC(=S)OCCC(=O)O | -62 | -63 | >99
- CC(=S)OCC=C(O)O: CC(=S)OCCC(=O)O | -90 | -93 | >99
- C=C(S)OCC=C(O)O: CC(=S)OCCC(=O)O | -163 | -165 | >99
- C=C(S)OCCCO: CC(=S)OCCCO | -69 | -67 | >99
- C=C(S)OCCCl: CC(=S)OCCCl | -62 | -61 | >99
- C=C(S)OCCO: CC(=S)OCCO | -60 | -61 | >99